## Deprotonation enthalpies, calculated (isolated molecules, 298.15 K, ±0.5 kcal/mol)

### CS(=O)C(O)C=CC=O

ion formed             atom  deprotonation enthalpy (kcal/mol)
CS(=O)C([O-])C=CC=O    O     339.7
[CH2-]S(=O)C(O)C=CC=O  C     355.3

### O=[N+]([O-])C1CCN(O)C1

ion formed                 atom  deprotonation enthalpy (kcal/mol)
O=[N+]([O-])[C-]1CCN(O)C1  C     352.5
O=[N+]([O-])C1CCN([O-])C1  O     362.4

### COc1ncc(CN)cn1

ion formed          atom  deprotonation enthalpy (kcal/mol)
COc1ncc(C[NH-])cn1  N     383.5